## Computed conformers (gas phase, atoms numbered as in the SMILES, hydrogens last, ±0.4 kJ/mol)

### CS[C@@H]1CNC[C@@]2(F)OC[C@H]([C@H](C)N)[C@@H](NC(C)=O)[C@H]12

conformer: shape | relative energy (kJ/mol)
- 1: C1-S2-C3-C4 -90°; C10-C11-C12-C13 -88°; C11-C12-N14-H37 170°; C11-C15-N16-C17 -143°; C15-N16-C17-C18 166°; S2 on C3 axial; F8 on C7 axial; O9 on C7 equatorial; C15 on C20 equatorial; C6 on C7 equatorial; F8 on C7 axial; C12 on C11 equatorial; N16 on C15 equatorial; C3 on C20 equatorial; hydrogen bond N16-H···N14 2.18 Å | 0.00
- 2: C1-S2-C3-C4 38°; C10-C11-C12-C13 59°; C11-C12-N14-H37 72°; C11-C15-N16-C17 67°; C15-N16-C17-C18 177°; S2 on C3 axial; F8 on C7 axial; O9 on C7 equatorial; C15 on C20 equatorial; C6 on C7 equatorial; F8 on C7 axial; C12 on C11 equatorial; N16 on C15 equatorial; C3 on C20 equatorial | 5.63
- 3: C1-S2-C3-C4 -84°; C10-C11-C12-C13 -75°; C11-C12-N14-H37 77°; C11-C15-N16-C17 73°; C15-N16-C17-C18 -28°; S2 on C3 axial; F8 on C7 axial; O9 on C7 equatorial; C15 on C20 equatorial; C6 on C7 equatorial; F8 on C7 axial; C12 on C11 equatorial; N16 on C15 equatorial; C3 on C20 equatorial | 14.05
- 4: C1-S2-C3-C4 -74°; C10-C11-C12-C13 62°; C11-C12-N14-H37 164°; C11-C15-N16-C17 -100°; C15-N16-C17-C18 -173°; hydrogen bond N14-H···O19 2.13 Å | 19.43
- 5: C1-S2-C3-C4 -86°; C10-C11-C12-C13 -78°; C11-C12-N14-H37 -57°; C11-C15-N16-C17 80°; C15-N16-C17-C18 -20°; S2 on C3 axial; F8 on C7 axial; O9 on C7 equatorial; C15 on C20 equatorial; C6 on C7 equatorial; F8 on C7 axial; C12 on C11 equatorial; N16 on C15 equatorial; C3 on C20 equatorial | 21.29

### CCc1cncc(O)c1

- 1: C1-C2-C3-C4 90°; C6-C7-O8-H17 0° | 0.00
- 2: C1-C2-C3-C4 90°; C6-C7-O8-H17 -180° | 2.43

### c1nc(C[C@@H]2CCCC[C@H]3CCCN[C@@H]32)n[nH]1

- 1: N2-C3-C4-C5 -71°; C3-C4-C5-C6 78°; C9 on C10 equatorial; C5 on C15 equatorial | 0.00
- 2: N2-C3-C4-C5 73°; C3-C4-C5-C6 -176° | 3.07
- 3: N2-C3-C4-C5 70°; C3-C4-C5-C6 -158°; C9 on C10 equatorial; C5 on C15 equatorial | 5.39
- 4: N2-C3-C4-C5 92°; C3-C4-C5-C6 -70°; C9 on C10 equatorial; C5 on C15 equatorial | 7.10

### C[C@@H]1CCCC[C@@]1(F)P(C)C

- 1: C6-C7-P9-C10 -49°; C1 on C2 equatorial; F8 on C7 axial; P9 on C7 equatorial | 0.00
- 2: C6-C7-P9-C10 -66°; C1 on C2 axial; F8 on C7 equatorial; P9 on C7 axial | 0.12
- 3: C6-C7-P9-C10 -35°; C1 on C2 equatorial; F8 on C7 axial; P9 on C7 equatorial | 2.84
- 4: C6-C7-P9-C10 94°; C1 on C2 equatorial; F8 on C7 axial; P9 on C7 equatorial | 12.97
- 5: C6-C7-P9-C10 -151° | 18.51

### C[C@@H]1CCCC[C@]1(F)P(C)C

- 1: C6-C7-P9-C10 171°; C1 on C2 axial; F8 on C7 axial; P9 on C7 equatorial | 0.00
- 2: C6-C7-P9-C10 49°; C1 on C2 equatorial; F8 on C7 equatorial; P9 on C7 axial | 1.68
- 3: C6-C7-P9-C10 68°; C1 on C2 axial; F8 on C7 axial; P9 on C7 equatorial | 9.46
- 4: C6-C7-P9-C10 -58°; C1 on C2 axial; F8 on C7 axial; P9 on C7 equatorial | 18.03
- 5: C6-C7-P9-C10 -38°; C1 on C2 equatorial; F8 on C7 equatorial; P9 on C7 axial | 18.68

### CC[C@@H]1c2nscc2N[C@@H]1SCB(O)O

- 1: C1-C2-C3-C4 -72°; N9-C10-S11-C12 -59°; C10-S11-C12-B13 120°; S11-C12-B13-O14 169°; C12-B13-O14-H27 179° | 0.00
- 2: C1-C2-C3-C4 -69°; N9-C10-S11-C12 169°; C10-S11-C12-B13 -70°; S11-C12-B13-O14 158°; C12-B13-O14-H27 177° | 1.85
- 3: C1-C2-C3-C4 -176°; N9-C10-S11-C12 67°; C10-S11-C12-B13 178°; S11-C12-B13-O14 141°; C12-B13-O14-H27 178° | 19.49
- 4: C1-C2-C3-C4 50°; N9-C10-S11-C12 164°; C10-S11-C12-B13 -79°; S11-C12-B13-O14 -96°; C12-B13-O14-H27 176° | 23.64